Bond lengths and angles of O=CC[C@@H](CCO)Cc1ccccc1, computed (isolated molecules, atoms numbered as in the SMILES, hydrogens last)

| bond | length (Å) |
| --- | --- |
| O1=C2 | 1.210 |
| C2-C3 | 1.501 |
| C3-C4 | 1.527 |
| C4-C5 | 1.528 |
| C5-C6 | 1.521 |
| C6-O7 | 1.412 |
| C4-C8 | 1.536 |
| C8-C9 | 1.505 |
| C9:C10 | 1.396 |
| C10:C11 | 1.389 |
| C11:C12 | 1.392 |
| C12:C13 | 1.389 |
| C13:C14 | 1.392 |
| C14:C9 | 1.393 |
| C2-H15 | 1.104 |
| C3-H16 | 1.097 |
| C3-H17 | 1.096 |
| C4-H18 | 1.093 |
| C5-H19 | 1.091 |
| C5-H20 | 1.097 |
| C6-H21 | 1.089 |
| C6-H22 | 1.096 |
| O7-H23 | 0.963 |
| C8-H24 | 1.093 |
| C8-H25 | 1.094 |
| C10-H26 | 1.083 |
| C11-H27 | 1.081 |
| C12-H28 | 1.081 |
| C13-H29 | 1.081 |
| C14-H30 | 1.083 |

| angle | value (degrees) |
| --- | --- |
| O1-C2-C3 | 125.4 |
| C2-C3-C4 | 116.3 |
| C3-C4-C5 | 112.2 |
| C3-C4-C8 | 109.5 |
| C5-C4-C8 | 110.7 |
| C4-C5-C6 | 115.1 |
| C5-C6-O7 | 112.8 |
| C4-C8-C9 | 113.6 |
| C8-C9-C10 | 120.2 |
| C8-C9-C14 | 121.3 |
| C10-C9-C14 | 118.5 |
| C9-C10-C11 | 120.8 |
| C10-C11-C12 | 120.1 |
| C11-C12-C13 | 119.6 |